Deprotonation enthalpies of C#CCC=CC(=C)c1ccc(OC)cc1, computed (isolated molecules, 298.15 K, from a machine-learned potential, ±3 kJ/mol)

| ion formed | atom | deprotonation enthalpy (kJ/mol) |
| --- | --- | --- |
| [C-]#CCC=CC(=C)c1ccc(OC)cc1 | C | 1575.7 |